Bond dissociation enthalpy by substituent, computed (isolated molecules, 298.15 K, machine-learned potential, ±2 kJ/mol)

{"substituent": "amino", "molecule": "NCC(N)=S", "product": "N[CH]C(N)=S + [H]", "bond_dissociation_enthalpy_kj_per_mol": 335.7}
{"substituent": "4-aminophenyl", "molecule": "NC(=S)Cc1ccc(N)cc1", "product": "NC(=S)[CH]c1ccc(N)cc1 + [H]", "bond_dissociation_enthalpy_kj_per_mol": 347.9}
{"substituent": "formyl", "molecule": "NC(=S)CC=O", "product": "NC(=S)[CH]C=O + [H]", "bond_dissociation_enthalpy_kj_per_mol": 348.2}
{"substituent": "4-nitrophenyl", "molecule": "NC(=S)Cc1ccc([N+](=O)[O-])cc1", "product": "NC(=S)[CH]c1ccc([N+](=O)[O-])cc1 + [H]", "bond_dissociation_enthalpy_kj_per_mol": 352.6}
{"substituent": "4-chlorophenyl", "molecule": "NC(=S)Cc1ccc(Cl)cc1", "product": "NC(=S)[CH]c1ccc(Cl)cc1 + [H]", "bond_dissociation_enthalpy_kj_per_mol": 352.6}
{"substituent": "phenyl", "molecule": "NC(=S)Cc1ccccc1", "product": "NC(=S)[CH]c1ccccc1 + [H]", "bond_dissociation_enthalpy_kj_per_mol": 353.9}
{"substituent": "4-(trifluoromethyl)phenyl", "molecule": "NC(=S)Cc1ccc(C(F)(F)F)cc1", "product": "NC(=S)[CH]c1ccc(C(F)(F)F)cc1 + [H]", "bond_dissociation_enthalpy_kj_per_mol": 354.3}
{"substituent": "phenoxy", "molecule": "NC(=S)COc1ccccc1", "product": "NC(=S)[CH]Oc1ccccc1 + [H]", "bond_dissociation_enthalpy_kj_per_mol": 354.4}
{"substituent": "mercapto", "molecule": "NC(=S)CS", "product": "NC(=S)[CH]S + [H]", "bond_dissociation_enthalpy_kj_per_mol": 355.0}
{"substituent": "isopropenyl", "molecule": "C=C(C)CC(N)=S", "product": "C=C(C)[CH]C(N)=S + [H]", "bond_dissociation_enthalpy_kj_per_mol": 355.2}
{"substituent": "bromo", "molecule": "NC(=S)CBr", "product": "NC(=S)[CH]Br + [H]", "bond_dissociation_enthalpy_kj_per_mol": 367.1}
{"substituent": "dimethylphosphino", "molecule": "CP(C)CC(N)=S", "product": "CP(C)[CH]C(N)=S + [H]", "bond_dissociation_enthalpy_kj_per_mol": 369.9}
{"substituent": "allyl", "molecule": "C=CCCC(N)=S", "product": "C=CC[CH]C(N)=S + [H]", "bond_dissociation_enthalpy_kj_per_mol": 371.0}
{"substituent": "fluoro", "molecule": "NC(=S)CF", "product": "NC(=S)[CH]F + [H]", "bond_dissociation_enthalpy_kj_per_mol": 371.5}
{"substituent": "isopropyl", "molecule": "CC(C)CC(N)=S", "product": "CC(C)[CH]C(N)=S + [H]", "bond_dissociation_enthalpy_kj_per_mol": 375.5}
{"substituent": "2-oxopropyl", "molecule": "CC(=O)CCC(N)=S", "product": "CC(=O)C[CH]C(N)=S + [H]", "bond_dissociation_enthalpy_kj_per_mol": 377.1}
{"substituent": "chloromethyl", "molecule": "NC(=S)CCCl", "product": "NC(=S)[CH]CCl + [H]", "bond_dissociation_enthalpy_kj_per_mol": 377.7}
{"substituent": "methoxymethyl", "molecule": "COCCC(N)=S", "product": "COC[CH]C(N)=S + [H]", "bond_dissociation_enthalpy_kj_per_mol": 379.7}
{"substituent": "hydroxymethyl", "molecule": "NC(=S)CCO", "product": "NC(=S)[CH]CO + [H]", "bond_dissociation_enthalpy_kj_per_mol": 380.4}
{"substituent": "fluoromethyl", "molecule": "NC(=S)CCF", "product": "NC(=S)[CH]CF + [H]", "bond_dissociation_enthalpy_kj_per_mol": 381.5}
{"substituent": "2-hydroxyethyl", "molecule": "NC(=S)CCCO", "product": "NC(=S)[CH]CCO + [H]", "bond_dissociation_enthalpy_kj_per_mol": 383.7}
{"substituent": "tert-butyl", "molecule": "CC(C)(C)CC(N)=S", "product": "CC(C)(C)[CH]C(N)=S + [H]", "bond_dissociation_enthalpy_kj_per_mol": 386.3}
{"substituent": "difluoromethyl", "molecule": "NC(=S)CC(F)F", "product": "NC(=S)[CH]C(F)F + [H]", "bond_dissociation_enthalpy_kj_per_mol": 389.9}

{"substituent": "cyclopropyl", "molecule": "O=C(O)CNC(=O)NCC1CC1", "product": "O=C(O)[CH]NC(=O)NCC1CC1 + [H]", "bond_dissociation_enthalpy_kj_per_mol": 344.1}
{"substituent": "tert-butyl", "molecule": "CC(C)(C)CNC(=O)NCC(=O)O", "product": "CC(C)(C)CNC(=O)N[CH]C(=O)O + [H]", "bond_dissociation_enthalpy_kj_per_mol": 344.2}
{"substituent": "amino", "molecule": "NCNC(=O)NCC(=O)O", "product": "NCNC(=O)N[CH]C(=O)O + [H]", "bond_dissociation_enthalpy_kj_per_mol": 345.0}
{"substituent": "methyl", "molecule": "CCNC(=O)NCC(=O)O", "product": "CCNC(=O)N[CH]C(=O)O + [H]", "bond_dissociation_enthalpy_kj_per_mol": 345.2}
{"substituent": "isopropyl", "molecule": "CC(C)CNC(=O)NCC(=O)O", "product": "CC(C)CNC(=O)N[CH]C(=O)O + [H]", "bond_dissociation_enthalpy_kj_per_mol": 345.3}
{"substituent": "H", "molecule": "CNC(=O)NCC(=O)O", "product": "CNC(=O)N[CH]C(=O)O + [H]", "bond_dissociation_enthalpy_kj_per_mol": 345.4}
{"substituent": "hydroxymethyl", "molecule": "O=C(O)CNC(=O)NCCO", "product": "O=C(O)[CH]NC(=O)NCCO + [H]", "bond_dissociation_enthalpy_kj_per_mol": 345.4}
{"substituent": "acetyl", "molecule": "CC(=O)CNC(=O)NCC(=O)O", "product": "CC(=O)CNC(=O)N[CH]C(=O)O + [H]", "bond_dissociation_enthalpy_kj_per_mol": 345.7}
{"substituent": "vinyl", "molecule": "C=CCNC(=O)NCC(=O)O", "product": "C=CCNC(=O)N[CH]C(=O)O + [H]", "bond_dissociation_enthalpy_kj_per_mol": 345.7}
{"substituent": "acetamido", "molecule": "CC(=O)NCNC(=O)NCC(=O)O", "product": "CC(=O)NCNC(=O)N[CH]C(=O)O + [H]", "bond_dissociation_enthalpy_kj_per_mol": 346.1}
{"substituent": "phenyl", "molecule": "O=C(O)CNC(=O)NCc1ccccc1", "product": "O=C(O)[CH]NC(=O)NCc1ccccc1 + [H]", "bond_dissociation_enthalpy_kj_per_mol": 346.2}
{"substituent": "formyl", "molecule": "O=CCNC(=O)NCC(=O)O", "product": "O=CCNC(=O)N[CH]C(=O)O + [H]", "bond_dissociation_enthalpy_kj_per_mol": 346.6}
{"substituent": "mercapto", "molecule": "O=C(O)CNC(=O)NCS", "product": "O=C(O)[CH]NC(=O)NCS + [H]", "bond_dissociation_enthalpy_kj_per_mol": 346.8}
{"substituent": "ethynyl", "molecule": "C#CCNC(=O)NCC(=O)O", "product": "C#CCNC(=O)N[CH]C(=O)O + [H]", "bond_dissociation_enthalpy_kj_per_mol": 347.7}
{"substituent": "acetoxy", "molecule": "CC(=O)OCNC(=O)NCC(=O)O", "product": "CC(=O)OCNC(=O)N[CH]C(=O)O + [H]", "bond_dissociation_enthalpy_kj_per_mol": 348.0}
{"substituent": "methylthio", "molecule": "CSCNC(=O)NCC(=O)O", "product": "CSCNC(=O)N[CH]C(=O)O + [H]", "bond_dissociation_enthalpy_kj_per_mol": 348.3}
{"substituent": "bromo", "molecule": "O=C(O)CNC(=O)NCBr", "product": "O=C(O)[CH]NC(=O)NCBr + [H]", "bond_dissociation_enthalpy_kj_per_mol": 348.8}
{"substituent": "carbamoyl", "molecule": "NC(=O)CNC(=O)NCC(=O)O", "product": "NC(=O)CNC(=O)N[CH]C(=O)O + [H]", "bond_dissociation_enthalpy_kj_per_mol": 349.5}
{"substituent": "trifluoromethyl", "molecule": "O=C(O)CNC(=O)NCC(F)(F)F", "product": "O=C(O)[CH]NC(=O)NCC(F)(F)F + [H]", "bond_dissociation_enthalpy_kj_per_mol": 349.7}
{"substituent": "dimethylamino", "molecule": "CN(C)CNC(=O)NCC(=O)O", "product": "CN(C)CNC(=O)N[CH]C(=O)O + [H]", "bond_dissociation_enthalpy_kj_per_mol": 349.8}
{"substituent": "fluoro", "molecule": "O=C(O)CNC(=O)NCF", "product": "O=C(O)[CH]NC(=O)NCF + [H]", "bond_dissociation_enthalpy_kj_per_mol": 350.0}
{"substituent": "chloro", "molecule": "O=C(O)CNC(=O)NCCl", "product": "O=C(O)[CH]NC(=O)NCCl + [H]", "bond_dissociation_enthalpy_kj_per_mol": 350.2}
{"substituent": "methoxy", "molecule": "COCNC(=O)NCC(=O)O", "product": "COCNC(=O)N[CH]C(=O)O + [H]", "bond_dissociation_enthalpy_kj_per_mol": 350.9}
{"substituent": "methylsulfonyl", "molecule": "CS(=O)(=O)CNC(=O)NCC(=O)O", "product": "CS(=O)(=O)CNC(=O)N[CH]C(=O)O + [H]", "bond_dissociation_enthalpy_kj_per_mol": 351.5}
{"substituent": "cyano", "molecule": "N#CCNC(=O)NCC(=O)O", "product": "N#CCNC(=O)N[CH]C(=O)O + [H]", "bond_dissociation_enthalpy_kj_per_mol": 351.8}
{"substituent": "benzyl", "molecule": "O=C(O)CNC(=O)NCCc1ccccc1", "product": "O=C(O)[CH]NC(=O)NCCc1ccccc1 + [H]", "bond_dissociation_enthalpy_kj_per_mol": 352.9}
{"substituent": "nitro", "molecule": "O=C(O)CNC(=O)NC[N+](=O)[O-]", "product": "O=C(O)[CH]NC(=O)NC[N+](=O)[O-] + [H]", "bond_dissociation_enthalpy_kj_per_mol": 353.2}
{"substituent": "carboxy", "molecule": "O=C(O)CNC(=O)NCC(=O)O", "product": "O=C(O)[CH]NC(=O)NCC(=O)O + [H]", "bond_dissociation_enthalpy_kj_per_mol": 354.3}
{"substituent": "ethyl", "molecule": "CCCNC(=O)NCC(=O)O", "product": "CCCNC(=O)N[CH]C(=O)O + [H]", "bond_dissociation_enthalpy_kj_per_mol": 355.3}
{"substituent": "methoxycarbonyl", "molecule": "COC(=O)CNC(=O)NCC(=O)O", "product": "COC(=O)CNC(=O)N[CH]C(=O)O + [H]", "bond_dissociation_enthalpy_kj_per_mol": 355.5}
{"substituent": "hydroxy", "molecule": "O=C(O)CNC(=O)NCO", "product": "O=C(O)[CH]NC(=O)NCO + [H]", "bond_dissociation_enthalpy_kj_per_mol": 355.7}
{"substituent": "aminomethyl", "molecule": "NCCNC(=O)NCC(=O)O", "product": "NCCNC(=O)N[CH]C(=O)O + [H]", "bond_dissociation_enthalpy_kj_per_mol": 357.3}